**Calculated enthalpies of isomers (gas phase, 298.15 K)**

C11H20BN3O6S2 (±1.4 kJ/mol):

{"isomer": "O=C(O)N1[C@@H]2CC[C@@H]3CN[C@@H](S)C[C@@H]3S[C@@H]2O[C@@]1(NO)B(O)O", "delta_h_relative_to_the_lowest_isomer_listed_kj_per_mol": 0.0}
{"isomer": "O=C(O)N1[C@@H]2CC[C@@H]3CN[C@@H](S)C[C@H]3S[C@@H]2O[C@]1(NO)B(O)O", "delta_h_relative_to_the_lowest_isomer_listed_kj_per_mol": 22.0}
{"isomer": "O=C(O)N1[C@@H]2CC[C@@H]3CN[C@@H](S)C[C@@H]3S[C@@H]2O[C@]1(NO)B(O)O", "delta_h_relative_to_the_lowest_isomer_listed_kj_per_mol": 23.0}
{"isomer": "O=C(O)N1[C@@H]2CC[C@@H]3CN[C@@H](S)C[C@@H]3S[C@H]2O[C@]1(NO)B(O)O", "delta_h_relative_to_the_lowest_isomer_listed_kj_per_mol": 26.3}

C10H7F3O2 (±1 kJ/mol):

{"isomer": "O=C(O)c1cccc(/C=C/C(F)(F)F)c1", "delta_h_relative_to_the_lowest_isomer_listed_kj_per_mol": 0.0}
{"isomer": "O=C(O)c1cccc(/C=C\\C(F)(F)F)c1", "delta_h_relative_to_the_lowest_isomer_listed_kj_per_mol": 16.5}

C13H12N4O2S (±4 kJ/mol):

{"isomer": "Cc1ccc(C=O)c(S[C@@H](CO)c2ncc(C#N)[nH]2)n1", "delta_h_relative_to_the_lowest_isomer_listed_kj_per_mol": 0.0}
{"isomer": "Cc1nnc(S(=O)(=O)Nc2ccc3ccccc3c2)[nH]1", "delta_h_relative_to_the_lowest_isomer_listed_kj_per_mol": 10.7}
{"isomer": "Cc1[nH]nc2ccnc(NS(=O)(=O)c3ccccc3)c12", "delta_h_relative_to_the_lowest_isomer_listed_kj_per_mol": 21.2}
{"isomer": "NS(=O)(=O)c1ccc(/N=C/c2cnnc3c2CC3)cc1", "delta_h_relative_to_the_lowest_isomer_listed_kj_per_mol": 234.6}

C13H10N6O (±4 kJ/mol):

{"isomer": "N#Cc1ccc2c([C@@H](O)Nc3ccn[nH]3)ncnc2c1", "delta_h_relative_to_the_lowest_isomer_listed_kj_per_mol": 0.0}
{"isomer": "O/N=C(/N=N/c1ccc2ccccc2c1)n1nccn1", "delta_h_relative_to_the_lowest_isomer_listed_kj_per_mol": 310.5}

C10H11NO4 (±1 kJ/mol):

{"isomer": "CO/C=C\\OCc1ccc([N+](=O)[O-])cc1", "delta_h_relative_to_the_lowest_isomer_listed_kj_per_mol": 0.0}
{"isomer": "CO/C=C/OCc1ccc([N+](=O)[O-])cc1", "delta_h_relative_to_the_lowest_isomer_listed_kj_per_mol": 5.1}

C14H16NO2P (±1.2 kJ/mol):

{"isomer": "CP(C)/C=C/C=C/C=C/c1ccc([N+](=O)[O-])cc1", "delta_h_relative_to_the_lowest_isomer_listed_kj_per_mol": 0.0}
{"isomer": "CP(C)/C=C/C=C\\C=C\\c1ccc([N+](=O)[O-])cc1", "delta_h_relative_to_the_lowest_isomer_listed_kj_per_mol": 6.1}
{"isomer": "CP(C)/C=C/C=C/C=C\\c1ccc([N+](=O)[O-])cc1", "delta_h_relative_to_the_lowest_isomer_listed_kj_per_mol": 10.7}
{"isomer": "CP(C)/C=C/C=C\\C=C/c1ccc([N+](=O)[O-])cc1", "delta_h_relative_to_the_lowest_isomer_listed_kj_per_mol": 17.6}

C6H9NO3S (±0.9 kJ/mol):

{"isomer": "C[S@@](=O)/C(=C\\[N+](=O)[O-])C1CC1", "delta_h_relative_to_the_lowest_isomer_listed_kj_per_mol": 0.0}
{"isomer": "C[S@@](=O)/C(=C/[N+](=O)[O-])C1CC1", "delta_h_relative_to_the_lowest_isomer_listed_kj_per_mol": 1.0}

C10H20N4 (±3 kJ/mol):

{"isomer": "C1CN[C@@H]2N[C@@H]3NCCC[C@H]3[C@@H]2NC1", "delta_h_relative_to_the_lowest_isomer_listed_kj_per_mol": 0.0}
{"isomer": "CN1CCC[C@@H]2NCN[C@H]3NCC[C@]321", "delta_h_relative_to_the_lowest_isomer_listed_kj_per_mol": 15.0}
{"isomer": "CN[C@@H]1NC[C@@H](N(C)C)C[C@]1(C)C#N", "delta_h_relative_to_the_lowest_isomer_listed_kj_per_mol": 24.3}
{"isomer": "C=CN1C[C@@H]2C[C@H](CN)CCN[C@@H]2N1", "delta_h_relative_to_the_lowest_isomer_listed_kj_per_mol": 123.3}